Electron affinities of radicals, calculated (gas phase, 298.15 K, from a machine-learned potential, ±0.5 kcal/mol)

| radical | anion | electron affinity (kcal/mol) |
| --- | --- | --- |
| [CH2]C(=O)CNC(N)=S | [CH2-]C(=O)CNC(N)=S | 64.7 |
| CC(=O)[CH]NC(N)=S | CC(=O)[CH-]NC(N)=S | 54.2 |
| CC(=O)C[N]C(N)=S | CC(=O)C[N-]C(N)=S | 74.8 |
| CC(=O)CNC([NH])=S | CC(=O)CNC([NH-])=S | 69.7 |
| COC1CCC(C[NH])C1 | COC1CCC(C[NH-])C1 | 20.4 |